## Vibrations (calculated, gas phase, harmonic)

### CC(=O)O[C@@H]1CC[C@H]1c1ccc(C(F)(F)F)cc1, C13H13F3O2

Frequencies (harmonic, cm-1): 5, 23, 33, 42, 56, 77, 114, 134, 145, 172, 203, 226, 285, 334, 357, 400, 409, 424, 450, 492, 510, 571, 586, 604, 611, 642, 645, 688, 748, 770, 805, 815, 855, 858, 916, 929, 951, 969, 977, 994, 1022, 1038, 1047, 1072, 1090, 1107, 1121, 1131, 1136, 1176, 1204, 1206, 1212, 1239, 1249, 1255, 1263, 1273, 1284, 1327, 1344, 1358, 1372, 1403, 1420, 1441, 1481, 1488, 1488, 1510, 1562, 1625, 1669, 1802, 3047, 3066, 3072, 3077, 3088, 3136, 3141, 3158, 3182, 3183, 3184, 3207, 3212
Zero-point energy: 628 kJ/mol
Entropy at 298.15 K (vibrations below 60 cm^-1 counted as 60): 555.3 J/(mol K)
Rotational constants (GHz): 0.918, 0.167, 0.150

### CC(=O)O[C@@H]1CC[C@H]1c1ccc(F)cc1, C12H13FO2

Frequencies (harmonic, cm-1): 29, 35, 45, 70, 95, 129, 142, 174, 215, 288, 331, 366, 400, 423, 441, 464, 539, 554, 592, 613, 642, 668, 730, 770, 805, 829, 842, 849, 917, 926, 941, 959, 969, 976, 1022, 1034, 1035, 1073, 1102, 1109, 1127, 1138, 1178, 1212, 1234, 1249, 1253, 1260, 1267, 1272, 1284, 1318, 1324, 1377, 1404, 1420, 1456, 1481, 1488, 1489, 1510, 1555, 1642, 1660, 1799, 3066, 3066, 3076, 3077, 3091, 3138, 3141, 3154, 3177, 3182, 3182, 3215, 3215
Zero-point energy: 594 kJ/mol
Entropy at 298.15 K (vibrations below 60 cm^-1 counted as 60): 496.8 J/(mol K)
Rotational constants (GHz): 1.161, 0.280, 0.257

### CC(=O)O[C@@H]1CC[C@@H]1c1ccc(N)cc1, C12H15NO2

Frequencies (harmonic, cm-1): 31, 44, 66, 92, 100, 114, 180, 186, 223, 270, 309, 330, 366, 400, 414, 421, 480, 513, 573, 605, 636, 648, 661, 690, 728, 760, 783, 830, 840, 849, 908, 930, 945, 956, 972, 975, 1011, 1028, 1035, 1059, 1071, 1101, 1131, 1133, 1148, 1194, 1204, 1230, 1252, 1262, 1268, 1280, 1288, 1305, 1326, 1356, 1376, 1391, 1415, 1470, 1480, 1487, 1488, 1509, 1560, 1631, 1656, 1674, 1792, 3062, 3077, 3079, 3091, 3102, 3129, 3138, 3144, 3168, 3169, 3179, 3188, 3191, 3564, 3666
Zero-point energy: 660 kJ/mol
Entropy at 298.15 K (vibrations below 60 cm^-1 counted as 60): 496.9 J/(mol K)
Rotational constants (GHz): 0.863, 0.483, 0.370